Conformers of OCC[C@H]1C=N1, calculated (isolated molecules, atoms numbered as in the SMILES, hydrogens last, ±0.1 kcal/mol)

conformer: shape | energy above the lowest (kcal/mol)
- 1: H7-O1-C2-C3 59°; O1-C2-C3-C4 -70°; C2-C3-C4-C5 -34°; hydrogen bond O1-H···N6 2.10 Å | 0.00
- 2: H7-O1-C2-C3 -48°; O1-C2-C3-C4 68°; C2-C3-C4-C5 -129°; hydrogen bond O1-H···N6 2.21 Å | 0.18
- 3: H7-O1-C2-C3 -176°; O1-C2-C3-C4 65°; C2-C3-C4-C5 -19° | 0.50
- 4: H7-O1-C2-C3 173°; O1-C2-C3-C4 -65°; C2-C3-C4-C5 -138° | 1.42